# Geometry, computed (isolated molecules, Å, at the energy minimum)

## C1CC[C@H](OC[C@@H]2CC[C@H]3NC[C@@H]3C2)COC1, C14H25NO2

Rotational constants (GHz): 1.559, 0.157, 0.147

42
C1CC[C@H](OC[C@@H]2CC[C@H]3NC[C@@H]3C2)COC1
C -0.88 -1.14 1.64
C 1.61 0.62 -2.15
H 1.16 -1.61 2.01
H 2.51 2.55 -2.04
H 1.09 -0.98 -0.08
C 1.96 1.95 -2.77
C 0.21 -1.71 2.54
H 1.38 1.47 -0.20
C -0.06 3.20 -1.98
C -0.44 1.90 -1.25
H -0.96 3.76 -2.24
H -1.15 1.35 -1.87
C 0.24 -0.31 -0.28
H 3.56 2.57 -4.26
H -1.92 0.36 2.72
C 2.50 2.35 -4.15
H -3.29 -3.14 4.06
H -2.76 -3.05 2.38
H -0.16 -3.73 1.94
C -1.18 -3.46 3.82
C -2.11 -0.66 2.40
C 0.73 2.73 -3.17
O -0.44 0.00 0.92
C 0.74 0.96 -0.93
H -0.96 2.13 -0.32
O -2.40 -1.39 3.58
H 2.49 0.04 -1.83
H 0.90 -3.59 3.32
H 0.28 -1.11 3.44
H 0.57 3.84 -1.35
H -0.44 -0.84 -0.97
H -1.34 -4.54 3.89
H -1.16 -1.92 0.91
H 1.18 3.82 -4.93
H 0.09 2.08 -3.78
N 1.61 3.54 -4.06
H -0.94 -3.10 4.82
H -2.98 -0.65 1.73
H 1.05 0.00 -2.86
C -2.48 -2.79 3.41
H 2.19 1.64 -4.93
C -0.01 -3.18 2.88

## C#C[SiH2]OCc1ccc(C#N)cc1, C10H9NOSi

Rotational constants (GHz): 1.426, 0.369, 0.332

22
C#C[SiH2]OCc1ccc(C#N)cc1
C -0.61 -0.30 0.64
C 0.47 0.53 0.93
N 4.14 -2.41 2.02
C -1.93 0.28 0.21
H 2.54 0.64 1.50
C 3.12 -1.95 1.72
H -0.28 4.54 -1.63
Si -1.21 0.61 -2.36
H -1.28 -2.33 0.48
C 1.70 -0.01 1.28
H -1.95 1.35 0.42
C -0.44 -1.69 0.71
C 1.85 -1.39 1.35
H -2.75 -0.20 0.75
C 0.78 -2.23 1.06
C -0.79 2.36 -2.04
H 0.05 -0.14 -2.45
C -0.52 3.52 -1.82
O -2.18 0.05 -1.17
H 0.35 1.60 0.86
H -1.98 0.49 -3.61
H 0.91 -3.31 1.12

## NC(=O)COc1nc(F)n([C@H](F)Nc2cnon2)n1, C7H7F2N7O3

Rotational constants (GHz): 0.502, 0.215, 0.182

26
NC(=O)COc1nc(F)n([C@H](F)Nc2cnon2)n1
C -1.83 2.71 2.46
O -1.74 1.57 0.35
N -2.54 3.61 1.75
H 0.48 -2.69 -2.14
N 4.36 -0.61 -0.88
C -1.35 0.55 -0.41
H -2.72 3.46 0.78
F -0.60 -3.44 -0.61
C 3.61 -1.28 -0.06
O -1.56 2.83 3.64
N 2.46 -1.17 -1.96
H -2.87 4.43 2.21
F -1.13 -1.05 -3.32
N 1.37 -2.41 -0.28
C 0.21 -2.46 -1.11
H 1.13 -2.24 0.68
N -0.51 -1.22 -1.11
C 2.41 -1.64 -0.75
C -1.12 -0.57 -2.11
H -0.25 1.45 1.79
N -1.66 0.55 -1.74
H 3.92 -1.49 0.95
N -0.66 -0.47 0.04
C -1.34 1.49 1.71
O 3.68 -0.53 -2.06
H -1.75 0.60 2.18